Conformers of O=C(/C=C(/O)c1ccccc1)Cc1ccccc1, calculated (isolated molecules, atoms numbered as in the SMILES, hydrogens last, ±0.4 kJ/mol)

conformer	shape	relative energy (kJ/mol)
1	O1-C2-C3-C4 7°; C3-C4-O5-H20 -171°; C3-C4-C6-C7 -131°; O1-C2-C12-C13 -104°; C2-C12-C13-C14 -112°	0.00
2	O1-C2-C3-C4 4°; C3-C4-O5-H20 -171°; C3-C4-C6-C7 -130°; O1-C2-C12-C13 -106°; C2-C12-C13-C14 66°	0.05
3	O1-C2-C3-C4 8°; C3-C4-O5-H20 -170°; C3-C4-C6-C7 -130°; O1-C2-C12-C13 -103°; C2-C12-C13-C14 -116°	0.07
4	O1-C2-C3-C4 4°; C3-C4-O5-H20 173°; C3-C4-C6-C7 129°; O1-C2-C12-C13 -109°; C2-C12-C13-C14 64°	0.84
5	O1-C2-C3-C4 -174°; C3-C4-O5-H20 -171°; C3-C4-C6-C7 -123°; O1-C2-C12-C13 -121°; C2-C12-C13-C14 29°	1.61